Computed conformers of COC(=O)c1cccc(C(C)C)c1OC (isolated molecules, atoms numbered as in the SMILES, hydrogens last, ±0.4 kJ/mol)

| conformer | shape | relative energy (kJ/mol) |
| --- | --- | --- |
| 1 | C1-O2-C3-O4 -1°; O2-C3-C5-C6 -34°; C8-C9-C10-C11 -63°; C9-C13-O14-C15 -89° | 0.0 |
| 2 | C1-O2-C3-O4 -2°; O2-C3-C5-C6 146°; C8-C9-C10-C11 -63°; C9-C13-O14-C15 -85° | 2.8 |
| 3 | C1-O2-C3-O4 -2°; O2-C3-C5-C6 -31°; C8-C9-C10-C11 -117°; C9-C13-O14-C15 133° | 6.4 |